## Tautomeric equilibria (computed, gas phase, 298.15 K, from a machine-learned potential, ±0.016 eV)

tautomer A: tautomer B; ΔH (A to B) (eV); ΔG (A to B) (eV); B at equilibrium (%)
O=C(C=CO)OCS: O=CCC(=O)OCS; 0.156; 0.095; 2
O=C1C=NC=CC1Br: Oc1cnccc1Br; -1.054; -1.020; >99
N=c1cc(C=O)[nH][nH]1: Nc1cc(C=O)n[nH]1; -0.940; -0.966; >99
NC1=NN=C(C=O)C1: Nc1cc(C=O)n[nH]1; -0.537; -0.542; >99
N=C1CC(C=O)=NN1: Nc1cc(C=O)n[nH]1; -0.520; -0.514; >99
NC1=CC(C=O)N=N1: Nc1cc(C=O)n[nH]1; -1.185; -1.179; >99
N#CC(=CO)CCF: N#CC(C=O)CCF; -0.050; -0.085; 97
NC(O)=C(Cl)Cl: NC(=O)C(Cl)Cl; -0.836; -0.851; >99
N=C(O)C(Cl)Cl: NC(=O)C(Cl)Cl; -0.539; -0.561; >99
NC1C=C(O)N(N)C1: NC1CC(=O)N(N)C1; -0.978; -1.009; >99
OC(O)=CC(O)C(O)F: O=C(O)CC(O)C(O)F; -1.063; -1.062; >99
OC=COB(O)O: O=CCOB(O)O; -0.203; -0.219; >99